Enthalpies of homolysis of N=C=NCF, computed (gas phase, 298.15 K, machine-learned potential, ±1.7 kJ/mol)

bond	radicals formed	enthalpy of homolysis (kJ/mol)
C-N	[N]=C=N + [CH2]F	329
C-F	[CH2]N=C=N + [F]	451
N-H	[N]=C=NCF + [H]	379
C-H	N=C=N[CH]F + [H]	391